Deprotonation enthalpies (calculated, gas phase, 298.15 K, machine-learned potential, ±0.5 kcal/mol)

C#CCNS(=O)(=O)CN(C)C:

| ion formed | atom | deprotonation enthalpy (kcal/mol) |
| --- | --- | --- |
| C#CC[N-]S(=O)(=O)CN(C)C | N | 341.0 |
| [C-]#CCNS(=O)(=O)CN(C)C | C | 361.8 |
| C#CCNS(=O)(=O)[CH-]N(C)C | C | 364.8 |

C#CCNS(=O)(=O)CNC(C)=O:

| ion formed | atom | deprotonation enthalpy (kcal/mol) |
| --- | --- | --- |
| C#CC[N-]S(=O)(=O)CNC(C)=O | N | 336.1 |
| C#CCNS(=O)(=O)C[N-]C(C)=O | N | 339.2 |
| [C-]#CCNS(=O)(=O)CNC(C)=O | C | 350.4 |
| C#CCNS(=O)(=O)CNC([CH2-])=O | C | 356.5 |
| C#CCNS(=O)(=O)[CH-]NC(C)=O | C | 357.9 |

C#CCNS(=O)(=O)COC:

| ion formed | atom | deprotonation enthalpy (kcal/mol) |
| --- | --- | --- |
| C#CC[N-]S(=O)(=O)COC | N | 342.0 |
| [C-]#CCNS(=O)(=O)COC | C | 361.9 |
| C#CCNS(=O)(=O)[CH-]OC | C | 366.8 |

C#CCNS(=O)(=O)COC(C)=O:

| ion formed | atom | deprotonation enthalpy (kcal/mol) |
| --- | --- | --- |
| C#CC[N-]S(=O)(=O)COC(C)=O | N | 338.8 |
| C#CCNS(=O)(=O)COC([CH2-])=O | C | 349.8 |
| C#CCNS(=O)(=O)[CH-]OC(C)=O | C | 361.4 |
| [C-]#CCNS(=O)(=O)COC(C)=O | C | 361.6 |

C#CCNS(=O)(=O)CS:

| ion formed | atom | deprotonation enthalpy (kcal/mol) |
| --- | --- | --- |
| C#CCNS(=O)(=O)C[S-] | S | 331.0 |
| C#CC[N-]S(=O)(=O)CS | N | 338.5 |
| C#CCNS(=O)(=O)[CH-]S | C | 353.4 |
| [C-]#CCNS(=O)(=O)CS | C | 361.0 |

C#CCNS(=O)(=O)CSC:

| ion formed | atom | deprotonation enthalpy (kcal/mol) |
| --- | --- | --- |
| C#CC[N-]S(=O)(=O)CSC | N | 341.5 |
| C#CCNS(=O)(=O)[CH-]SC | C | 353.0 |
| [C-]#CCNS(=O)(=O)CSC | C | 362.8 |

C#CCNS(=O)(=O)Cc1ccccc1:

| ion formed | atom | deprotonation enthalpy (kcal/mol) |
| --- | --- | --- |
| C#CC[N-]S(=O)(=O)Cc1ccccc1 | N | 340.5 |
| C#CCNS(=O)(=O)[CH-]c1ccccc1 | C | 350.2 |
| [C-]#CCNS(=O)(=O)Cc1ccccc1 | C | 359.2 |

C#CCNS(C)(=O)=O:

| ion formed | atom | deprotonation enthalpy (kcal/mol) |
| --- | --- | --- |
| C#CC[N-]S(C)(=O)=O | N | 342.7 |
| [C-]#CCNS(C)(=O)=O | C | 362.4 |
| C#CCNS([CH2-])(=O)=O | C | 364.0 |